Calculated positions (Å), a relaxed molecule. Atoms in the order of the SMILES, hydrogens last

CC(=N)OC(F)(F)F

Positions:
C1 1.561 -0.183 0.858
C2 0.185 -0.350 0.307
N3 -0.672 -1.248 0.504
O4 -0.082 0.711 -0.539
C5 -1.299 0.803 -1.147
F6 -1.266 1.911 -1.873
F7 -2.292 0.907 -0.279
F8 -1.542 -0.214 -1.956
H9 2.283 -0.140 0.045
H10 1.625 0.753 1.410
H11 1.805 -1.010 1.518
H12 -0.307 -1.939 1.150

Bonds of each atom but hydrogen, with their lengths:
C1: C2 1.492, H9 1.088, H10 1.089, H11 1.086
C2: C1 1.492, N3 1.257, O4 1.383
N3: C2 1.257, H12 1.014
O4: C2 1.383, C5 1.364
C5: O4 1.364, F6 1.325, F7 1.323, F8 1.322
F6: C5 1.325
F7: C5 1.323
F8: C5 1.322

Angles: C1–C2–N3 131°, C1–C2–O4 109°, N3–C2–O4 121°, C2–O4–C5 120°, O4–C5–F6 106°, O4–C5–F7 112°, O4–C5–F8 113°, F6–C5–F7 108°, F6–C5–F8 108°, F7–C5–F8 109°